Tautomers, computed (gas phase, 298.15 K, machine-learned potential, ±0.016 eV)

tautomer A: tautomer B; ΔH (A to B) (eV); ΔG (A to B) (eV)
NC(=O)C1(N)CC1F: N=C(O)C1(N)CC1F; 0.562; 0.582
C=C(C)CSC(C)=O: C=C(C)CSC(=C)O; 0.884; 0.923
C=CC(=O)CB(O)O: C=CC(O)=CB(O)O; 0.210; 0.233
CN(C)c1nc(O)co1: CN(C)C1=NC(=O)CO1; -0.663; -0.682
C1Cc2nonc2N1: C1CC2=NONC2=N1; 0.793; 0.772
C=COCC(N)=O: C=COCC(=N)O; 0.528; 0.548
C=COCC(N)=O: C=COC=C(N)O; 1.075; 1.080
O=CC1C=C(F)C1: OC=C1C=C(F)C1; 0.367; 0.372
O=[N+]([O-])C=CCCl: [O-][N+](O)=C=CCCl; 1.667; 1.628